**Bond lengths and angles, computed (gas phase, atoms numbered as in the SMILES, hydrogens last)**

C1C[C@H]2NCO[C@@H]2CN1

bond: length (Å)
C1-C2: 1.541
C2-C3: 1.506
C3-N4: 1.461
N4-C5: 1.455
C5-O6: 1.450
O6-C7: 1.415
C7-C8: 1.513
C8-N9: 1.465
N9-C1: 1.463
C7-C3: 1.514

angle: value (degrees)
C2-C1-N9: 115.7
C1-C2-C3: 106.2
C2-C3-N4: 120.3
C2-C3-C7: 110.4
N4-C3-C7: 102.3
C3-N4-C5: 101.3
N4-C5-O6: 108.8
C5-O6-C7: 106.3
O6-C7-C8: 116.8
O6-C7-C3: 103.3
C8-C7-C3: 110.1
C7-C8-N9: 108.8
C8-N9-C1: 114.3

CC(C)c1cc(N)on1

bond: length (Å)
C1-C2: 1.527
C2-C3: 1.527
C2-C4: 1.496
C4:C5: 1.423
C5:C6: 1.360
C6-N7: 1.374
C6:O8: 1.335
O8:N9: 1.416
N9:C4: 1.308

angle: value (degrees)
C1-C2-C3: 111.0
C1-C2-C4: 110.7
C3-C2-C4: 110.6
C2-C4-C5: 128.2
C2-C4-N9: 119.5
C5-C4-N9: 112.3
C4-C5-C6: 103.2
C5-C6-N7: 133.5
C5-C6-O8: 110.9
N7-C6-O8: 115.5
C6-O8-N9: 108.4
O8-N9-C4: 105.2

CCCOC(F)(F)F

bond: length (Å)
C1-C2: 1.521
C2-C3: 1.509
C3-O4: 1.442
O4-C5: 1.334
C5-F6: 1.340
C5-F7: 1.340
C5-F8: 1.321

angle: value (degrees)
C1-C2-C3: 112.9
C2-C3-O4: 107.2
C3-O4-C5: 115.2
O4-C5-F6: 112.7
O4-C5-F7: 112.7
O4-C5-F8: 108.6
F6-C5-F7: 106.3
F6-C5-F8: 108.2
F7-C5-F8: 108.1

NS(=O)(=O)[C@H]1C[C@H](Br)[C@H](CCO)[C@H]1/N=C/c1ccccn1

bond: length (Å)
N1-S2: 1.633
S2=O3: 1.428
S2=O4: 1.425
S2-C5: 1.788
C5-C6: 1.536
C6-C7: 1.519
C7-Br8: 1.967
C7-C9: 1.525
C9-C10: 1.518
C10-C11: 1.519
C11-O12: 1.420
C9-C13: 1.538
C13-N14: 1.450
N14=C15: 1.271
C15-C16: 1.472
C16:C17: 1.394
C17:C18: 1.386
C18:C19: 1.390
C19:C20: 1.390
C20:N21: 1.334
C13-C5: 1.559
N21:C16: 1.339

angle: value (degrees)
N1-S2-O3: 106.3
N1-S2-O4: 107.5
N1-S2-C5: 107.2
O3-S2-O4: 121.4
O3-S2-C5: 106.8
O4-S2-C5: 107.0
S2-C5-C6: 112.0
S2-C5-C13: 115.7
C6-C5-C13: 106.4
C5-C6-C7: 104.7
C6-C7-Br8: 109.5
C6-C7-C9: 103.4
Br8-C7-C9: 111.3
C7-C9-C10: 119.0

NS(=O)(=O)[C@H]1C[C@H](Br)[C@@H](CCO)[C@@H]1/N=C\c1ccccn1

bond: length (Å)
N1-S2: 1.622
S2=O3: 1.431
S2=O4: 1.427
S2-C5: 1.784
C5-C6: 1.538
C6-C7: 1.521
C7-Br8: 1.953
C7-C9: 1.524
C9-C10: 1.522
C10-C11: 1.522
C11-O12: 1.417
C9-C13: 1.544
C13-N14: 1.452
N14=C15: 1.273
C15-C16: 1.492
C16:C17: 1.393
C17:C18: 1.388
C18:C19: 1.388
C19:C20: 1.389
C20:N21: 1.335
C13-C5: 1.544
N21:C16: 1.340

angle: value (degrees)
N1-S2-O3: 107.1
N1-S2-O4: 107.3
N1-S2-C5: 106.6
O3-S2-O4: 121.1
O3-S2-C5: 106.5
O4-S2-C5: 107.4
S2-C5-C6: 110.1
S2-C5-C13: 111.0
C6-C5-C13: 106.4
C5-C6-C7: 103.8
C6-C7-Br8: 110.0
C6-C7-C9: 104.6
Br8-C7-C9: 113.8
C7-C9-C10: 117.7

O=C(Nc1ccc(C(=O)Oc2ccccc2)cc1Cl)c1cc[nH]c1

bond: length (Å)
O1=C2: 1.217
C2-N3: 1.379
N3-C4: 1.388
C4:C5: 1.401
C5:C6: 1.385
C6:C7: 1.393
C7-C8: 1.481
C8=O9: 1.201
C8-O10: 1.361
O10-C11: 1.392
C11:C12: 1.385
C12:C13: 1.391
C13:C14: 1.390
C14:C15: 1.391
C15:C16: 1.390
C7:C17: 1.393
C17:C18: 1.381
C18-Cl19: 1.738
C2-C20: 1.471
C20:C21: 1.428
C21:C22: 1.369
C22:N23: 1.372
N23:C24: 1.359
C18:C4: 1.405
C24:C20: 1.377
C16:C11: 1.387

angle: value (degrees)
O1-C2-N3: 123.6
O1-C2-C20: 122.5
N3-C2-C20: 113.8
C2-N3-C4: 128.4
N3-C4-C5: 123.8
N3-C4-C18: 118.3
C5-C4-C18: 117.9
C4-C5-C6: 120.1
C5-C6-C7: 121.1
C6-C7-C8: 118.4
C6-C7-C17: 119.5
C8-C7-C17: 122.2
C7-C8-O9: 124.8
C7-C8-O10: 111.3